Calculated bond dissociation enthalpy by substituent (gas phase, 298.15 K, from a machine-learned potential, ±0.02 eV)

| substituent | molecule | product | bond dissociation enthalpy (eV) |
| --- | --- | --- | --- |
| carbamoyl | Cc1cccc(C(=O)CC(N)=O)c1 | Cc1[c]ccc(C(=O)CC(N)=O)c1 + [H] | 4.883 |
| tert-butyl | Cc1cccc(C(=O)CC(C)(C)C)c1 | Cc1[c]ccc(C(=O)CC(C)(C)C)c1 + [H] | 4.885 |
| acetamido | CC(=O)NCC(=O)c1cccc(C)c1 | CC(=O)NCC(=O)c1cc[c]c(C)c1 + [H] | 4.886 |
| hydroxymethyl | Cc1cccc(C(=O)CCO)c1 | Cc1[c]ccc(C(=O)CCO)c1 + [H] | 4.887 |
| nitro | Cc1cccc(C(=O)C[N+](=O)[O-])c1 | Cc1[c]ccc(C(=O)C[N+](=O)[O-])c1 + [H] | 4.895 |